**Computed electron affinities of radicals (gas phase, 298.15 K, from a machine-learned potential, ±1.9 kJ/mol)**

radical	anion	electron affinity (kJ/mol)
[O]B(O)c1ncco1	[O-]B(O)c1ncco1	342.6